**Conformers, computed (gas phase, atoms numbered as in the SMILES, hydrogens last, ±0.1 kcal/mol)**

COc1nncn1C#C[C@@H]1[C@@H](N(C)C(F)F)CS[C@]1(F)C(C)=O:

conformer,shape,relative energy (kcal/mol)
1,C1-O2-C3-N4 0°; C10-C11-N12-C13 41°; C11-N12-C14-F15 93°; S18-C19-C21-C22 89°,0.00
2,C1-O2-C3-N4 0°; C10-C11-N12-C13 -172°; C11-N12-C14-F15 76°; S18-C19-C21-C22 87°,1.06
3,C1-O2-C3-N4 1°; C10-C11-N12-C13 -139°; C11-N12-C14-F15 -48°; S18-C19-C21-C22 91°,1.13
4,C1-O2-C3-N4 0°; C10-C11-N12-C13 -141°; C11-N12-C14-F15 -48°; S18-C19-C21-C22 105°,1.88
5,C1-O2-C3-N4 0°; C10-C11-N12-C13 38°; C11-N12-C14-F15 -53°; S18-C19-C21-C22 84°,2.19

COc1nncn1C#C[C@@H]1[C@H](N(C)C(F)F)CS[C@]1(F)C(C)=O:

conformer,shape,relative energy (kcal/mol)
1,C1-O2-C3-N4 1°; C10-C11-N12-C13 -89°; C11-N12-C14-F15 59°; S18-C19-C21-C22 148°,0.00
2,C1-O2-C3-N4 1°; C10-C11-N12-C13 175°; C11-N12-C14-F15 68°; S18-C19-C21-C22 55°,0.66
3,C1-O2-C3-N4 0°; C10-C11-N12-C13 59°; C11-N12-C14-F15 172°; S18-C19-C21-C22 156°,0.95
4,C1-O2-C3-N4 0°; C10-C11-N12-C13 -82°; C11-N12-C14-F15 -58°; S18-C19-C21-C22 97°,1.50
5,C1-O2-C3-N4 1°; C10-C11-N12-C13 -57°; C11-N12-C14-F15 164°; S18-C19-C21-C22 48°,1.63